Computed positions (bohr) and forces (hartree/bohr, ±0.00018), a distorted molecule. Atoms in the order of the SMILES, hydrogens last

C=C=Cc1ccncc1

Energy above the relaxed shape: 0.0997 hartree

C1: at (-4.175, -2.197, 4.215); force (-0.1597, -0.0268, 0.0553)
C2: at (-2.222, -1.253, 3.608); force (0.2175, 0.0940, -0.0994)
C3: at (-0.004, -0.306, 2.596); force (-0.0253, -0.0257, 0.1632)
C4: at (0.758, 0.155, 0.225); force (-0.0143, 0.0373, -0.1355)
C5: at (2.859, 1.563, -0.423); force (0.1076, -0.0174, 0.0313)
C6: at (3.944, 1.798, -2.881); force (-0.1877, -0.0425, 0.0128)
N7: at (2.145, 1.302, -4.776); force (0.0851, 0.0259, -0.0208)
C8: at (-0.105, 0.381, -4.309); force (0.0365, 0.0029, 0.0040)
C9: at (-0.774, -0.250, -1.999); force (-0.0594, -0.0369, 0.1069)
H10: at (-4.415, -4.141, 4.335); force (-0.0101, -0.0330, 0.0049)
H11: at (-5.709, -0.869, 4.708); force (0.0001, -0.0150, -0.0007)
H12: at (1.518, 0.183, 4.179); force (-0.0337, -0.0106, -0.0342)
H13: at (4.421, 1.722, 1.090); force (-0.0305, 0.0081, -0.0137)
H14: at (5.588, 2.616, -3.239); force (0.0683, 0.0300, -0.0209)
H15: at (-1.245, -0.254, -5.752); force (-0.0219, 0.0002, -0.0397)
H16: at (-2.700, -1.121, -1.560); force (0.0273, 0.0096, -0.0134)